Conformers, computed (isolated molecules, atoms numbered as in the SMILES, hydrogens last, ±0.004 eV):

C#CC[C@H](C=C)C[C@H](C)C=C

conformer,shape,energy above the lowest (eV)
1,C2-C3-C4-C5 63°; C3-C4-C5-C6 117°; C3-C4-C7-C8 -171°; C4-C7-C8-C9 -174°; C7-C8-C10-C11 -120°,0.000
2,C2-C3-C4-C5 -175°; C3-C4-C5-C6 119°; C3-C4-C7-C8 -170°; C4-C7-C8-C9 -166°; C7-C8-C10-C11 12°,0.034
3,C2-C3-C4-C5 62°; C3-C4-C5-C6 116°; C3-C4-C7-C8 -178°; C4-C7-C8-C9 -175°; C7-C8-C10-C11 116°,0.052
4,C2-C3-C4-C5 -175°; C3-C4-C5-C6 116°; C3-C4-C7-C8 -179°; C4-C7-C8-C9 -174°; C7-C8-C10-C11 115°,0.055
5,C2-C3-C4-C5 -59°; C3-C4-C5-C6 -113°; C3-C4-C7-C8 -166°; C4-C7-C8-C9 -173°; C7-C8-C10-C11 -119°,0.065

C#C[C@]1(CNc2nn[nH]n2)S[C@H](C(=O)OC)C[C@H]1NO

conformer,shape,energy above the lowest (eV)
1,C2-C3-C4-N5 -173°; C3-C4-N5-C6 163°; C4-N5-C6-N7 -160°; S11-C12-C13-O14 -107°; C12-C13-O15-C16 -177°,0.000
2,C2-C3-C4-N5 -173°; C3-C4-N5-C6 160°; C4-N5-C6-N7 25°; S11-C12-C13-O14 -109°; C12-C13-O15-C16 -177°,0.016
3,C2-C3-C4-N5 58°; C3-C4-N5-C6 -89°; C4-N5-C6-N7 -27°; S11-C12-C13-O14 -107°; C12-C13-O15-C16 -176°; hydrogen bond N5-H···O20 2.26 Å,0.052
4,C2-C3-C4-N5 57°; C3-C4-N5-C6 -90°; C4-N5-C6-N7 -27°; S11-C12-C13-O14 -111°; C12-C13-O15-C16 -177°; hydrogen bond N5-H···O20 2.26 Å,0.052
5,C2-C3-C4-N5 57°; C3-C4-N5-C6 165°; C4-N5-C6-N7 163°; S11-C12-C13-O14 -103°; C12-C13-O15-C16 -176°,0.056

C#C[C@]1(CNc2nn[nH]n2)S[C@H](C(=O)OC)C[C@@H]1NO

conformer,shape,energy above the lowest (eV)
1,C2-C3-C4-N5 57°; C3-C4-N5-C6 91°; C4-N5-C6-N7 -165°; S11-C12-C13-O14 -147°; C12-C13-O15-C16 179°; hydrogen bond O20-H···O14 2.00 Å,0.000
2,C2-C3-C4-N5 56°; C3-C4-N5-C6 163°; C4-N5-C6-N7 160°; S11-C12-C13-O14 -147°; C12-C13-O15-C16 179°; hydrogen bond O20-H···O14 1.99 Å,0.038
3,C2-C3-C4-N5 -67°; C3-C4-N5-C6 161°; C4-N5-C6-N7 162°; S11-C12-C13-O14 -147°; C12-C13-O15-C16 179°; hydrogen bond O20-H···O14 2.00 Å,0.090
4,C2-C3-C4-N5 60°; C3-C4-N5-C6 112°; C4-N5-C6-N7 -16°; S11-C12-C13-O14 -118°; C12-C13-O15-C16 -178°; hydrogen bond O20-H···O14 2.07 Å,0.186

C#C[C@]1(CNc2nn[nH]n2)S[C@@H](C(=O)OC)C[C@H]1NO

conformer,shape,energy above the lowest (eV)
1,C2-C3-C4-N5 66°; C3-C4-N5-C6 -70°; C4-N5-C6-N7 124°; S11-C12-C13-O14 96°; C12-C13-O15-C16 175°; hydrogen bond O20-H···N7 2.05 Å,0.000
2,C2-C3-C4-N5 -170°; C3-C4-N5-C6 -102°; C4-N5-C6-N7 -4°; S11-C12-C13-O14 36°; C12-C13-O15-C16 -176°; hydrogen bond N5-H···O14 2.12 Å; hydrogen bond N19-H···N7 2.14 Å,0.080
3,C2-C3-C4-N5 -55°; C3-C4-N5-C6 -89°; C4-N5-C6-N7 -26°; S11-C12-C13-O14 116°; C12-C13-O15-C16 177°,0.099
4,C2-C3-C4-N5 69°; C3-C4-N5-C6 -86°; C4-N5-C6-N7 -28°; S11-C12-C13-O14 88°; C12-C13-O15-C16 176°; hydrogen bond N19-H···O14 2.10 Å,0.104
5,C2-C3-C4-N5 70°; C3-C4-N5-C6 -84°; C4-N5-C6-N7 -32°; S11-C12-C13-O14 36°; C12-C13-O15-C16 -176°; hydrogen bond N19-H···O14 2.08 Å,0.110

C#C[C@]1(CNc2nn[nH]n2)S[C@@H](C(=O)OC)C[C@@H]1NO

conformer,shape,energy above the lowest (eV)
1,C2-C3-C4-N5 178°; C3-C4-N5-C6 -87°; C4-N5-C6-N7 -17°; S11-C12-C13-O14 103°; C12-C13-O15-C16 176°,0.000
2,C2-C3-C4-N5 -175°; C3-C4-N5-C6 -175°; C4-N5-C6-N7 -162°; S11-C12-C13-O14 -119°; C12-C13-O15-C16 179°,0.038
3,C2-C3-C4-N5 -56°; C3-C4-N5-C6 -90°; C4-N5-C6-N7 -28°; S11-C12-C13-O14 119°; C12-C13-O15-C16 176°,0.055
4,C2-C3-C4-N5 -57°; C3-C4-N5-C6 -93°; C4-N5-C6-N7 155°; S11-C12-C13-O14 -93°; C12-C13-O15-C16 -177°,0.107
5,C2-C3-C4-N5 -180°; C3-C4-N5-C6 -175°; C4-N5-C6-N7 -167°; S11-C12-C13-O14 -159°; C12-C13-O15-C16 176°,0.108

O=C(/C=C/CF)OCCO

conformer,shape,energy above the lowest (eV)
1,O1-C2-C3-C4 1°; C3-C4-C5-F6 1°; O1-C2-O7-C8 4°; C2-O7-C8-C9 -71°; O7-C8-C9-O10 95°; hydrogen bond O10-H···O1 1.92 Å,0.000
2,O1-C2-C3-C4 -179°; C3-C4-C5-F6 0°; O1-C2-O7-C8 5°; C2-O7-C8-C9 -73°; O7-C8-C9-O10 94°; hydrogen bond O10-H···O1 1.92 Å,0.041
3,O1-C2-C3-C4 3°; C3-C4-C5-F6 -129°; O1-C2-O7-C8 4°; C2-O7-C8-C9 -70°; O7-C8-C9-O10 95°; hydrogen bond O10-H···O1 1.92 Å,0.057
4,O1-C2-C3-C4 -179°; C3-C4-C5-F6 -1°; O1-C2-O7-C8 0°; C2-O7-C8-C9 179°; O7-C8-C9-O10 64°,0.064
5,O1-C2-C3-C4 -4°; C3-C4-C5-F6 128°; O1-C2-O7-C8 0°; C2-O7-C8-C9 178°; O7-C8-C9-O10 63°,0.071

19
O=C(/C=C/CF)OCCO conformer 1, 0.000 eV
O -0.327 0.650 1.084
C 0.195 -0.003 0.206
C -0.150 -1.399 -0.126
C -1.115 -2.018 0.551
C -1.546 -3.418 0.306
F -0.808 -4.003 -0.703
O 1.164 0.451 -0.590
C 1.678 1.775 -0.320
C 0.710 2.898 -0.654
O -0.057 3.342 0.439
H 0.401 -1.883 -0.918
H -1.635 -1.481 1.337
H -2.597 -3.446 0.014
H -1.423 -4.020 1.207
H 2.556 1.828 -0.957
H 1.975 1.836 0.726
H 0.082 2.579 -1.493
H 1.292 3.757 -0.987
H -0.396 2.553 0.877

19
O=C(/C=C/CF)OCCO conformer 2, 0.041 eV
O 0.076 1.117 -1.531
C -0.224 0.443 -0.569
C -1.386 -0.464 -0.565
C -1.732 -1.202 0.490
C -2.898 -2.124 0.512
F -3.569 -2.118 -0.692
O 0.455 0.444 0.581
C 1.546 1.384 0.698
C 2.774 1.011 -0.114
O 2.823 1.593 -1.394
H -1.947 -0.495 -1.486
H -1.150 -1.149 1.402
H -3.602 -1.828 1.292
H -2.572 -3.146 0.712
H 1.776 1.360 1.760
H 1.197 2.377 0.419
H 2.841 -0.082 -0.159
H 3.652 1.373 0.420
H 1.941 1.508 -1.776

19
O=C(/C=C/CF)OCCO conformer 3, 0.057 eV
O 0.451 0.074 1.223
C 0.296 0.102 0.022
C 0.283 -1.090 -0.852
C 0.393 -2.311 -0.330
C 0.428 -3.548 -1.156
F -0.502 -4.456 -0.674
O 0.107 1.216 -0.687
C 0.174 2.473 0.025
C -0.993 2.715 0.969
O -0.742 2.345 2.303
H 0.178 -0.923 -1.915
H 0.478 -2.424 0.744
H 1.407 -4.024 -1.097
H 0.191 -3.339 -2.198
H 1.114 2.522 0.572
H 0.174 3.206 -0.776
H -1.879 2.214 0.564
H -1.199 3.785 0.985
H -0.359 1.461 2.278

19
O=C(/C=C/CF)OCCO conformer 4, 0.064 eV
O -1.741 -1.466 -1.014
C -0.877 -0.941 -0.358
C -0.183 -1.609 0.760
C 0.758 -1.024 1.501
C 1.456 -1.690 2.633
F 0.996 -2.976 2.824
O -0.455 0.321 -0.573
C -1.115 1.003 -1.653
C -0.523 2.385 -1.700
O 0.855 2.365 -2.014
H -0.499 -2.624 0.947
H 1.053 -0.002 1.298
H 1.298 -1.134 3.559
H 2.530 -1.742 2.442
H -2.187 1.032 -1.462
H -0.934 0.462 -2.580
H -0.702 2.893 -0.748
H -1.013 2.955 -2.487
H 1.285 1.792 -1.375